One bond to hydrogen stretched or pressed: calculated positions (nm) and forces (kJ/mol/nm, ±9); atoms in the order of the SMILES, hydrogens last

molecule	bond	relaxed length (nm)	length (nm)	force on H, away from its neighbour (kJ/mol/nm)	energy above the relaxed shape (kJ/mol)
CC#C/C=C\O	C1–H7	0.1088	0.1002	3602	14.4
[N-]=[N+]=NCc1ccco1	C6–H12	0.1076	0.0948	6595	37.3

CC#C/C=C\O

atom	x (nm)	y (nm)	z (nm)	Fx (kJ/mol/nm)	Fy (kJ/mol/nm)	Fz (kJ/mol/nm)
C1	-0.1996	0.0654	-0.1388	2391	1570	-1829
C2	-0.0687	0.0432	-0.0781	85	25	-16
C3	0.0416	0.0271	-0.0308	-7	-3	3
C4	0.1674	0.0033	0.0312	-23	-5	-5
C5	0.1754	-0.0714	0.1423	24	10	-1
O6	0.0699	-0.1286	0.2038	-14	-1	4
H7	-0.2714	0.0196	-0.0860	-2575	-1647	1905
H8	-0.2022	0.0263	-0.2403	53	41	-27
H9	-0.2229	0.1716	-0.1426	54	17	-38
H10	0.2573	0.0451	-0.0111	15	7	-4
H11	0.2687	-0.0919	0.1923	-1	-5	3
H12	-0.0092	-0.1054	0.1534	-2	-6	1

[N-]=[N+]=NCc1ccco1

atom	x (nm)	y (nm)	z (nm)	Fx (kJ/mol/nm)	Fy (kJ/mol/nm)	Fz (kJ/mol/nm)
N1	-0.2967	-0.0455	0.1111	-27	16	19
N2	-0.2230	-0.1113	0.0554	48	-29	-38
N3	-0.1467	-0.1918	0.0013	-22	7	19
C4	-0.0531	-0.1280	-0.0948	0	18	-8
C5	0.0262	-0.0179	-0.0355	84	13	75
C6	0.0137	0.1172	-0.0396	4374	-3336	3324
C7	0.1170	0.1698	0.0442	49	-63	39
C8	0.1836	0.0623	0.0929	-11	13	-8
O9	0.1298	-0.0532	0.0456	4	8	-5
H10	-0.1087	-0.0897	-0.1806	-1	-6	4
H11	0.0116	-0.2084	-0.1284	-2	0	1
H12	-0.0512	0.1656	-0.0889	-4502	3388	-3427
H13	0.1386	0.2730	0.0652	-4	-24	-6
H14	0.2678	0.0512	0.1586	12	-6	11